Computed enthalpies of isomers (gas phase, 298.15 K, ±1.4 kJ/mol)

C4H3NO3

| isomer | relative enthalpy (kJ/mol) |
| --- | --- |
| O=C(O)c1ncco1 | 0.0 |
| O=Cc1nc(O)co1 | 76.0 |
| O=C(O)c1ccno1 | 94.9 |
| N#C[C@H]1O[C@@H]1C(=O)O | 112.7 |
| O=C[C@H]1C=C1[N+](=O)[O-] | 561.4 |

C14H11ClO3

| isomer | relative enthalpy (kJ/mol) |
| --- | --- |
| O=C1OC[C@H](c2ccco2)[C@H]1c1ccc(Cl)cc1 | 0.0 |
| O=C1OC[C@H](c2ccco2)[C@@H]1c1ccc(Cl)cc1 | 5.8 |